## Bond strengths (calculated, gas phase, 298.15 K, ±0.02 eV)

### N#Cc1ccc(C=C=CCCO)cc1

{"bond": "C-C", "radicals_formed": "[CH]=C=Cc1ccc(C#N)cc1 + [CH2]CO", "bond_dissociation_enthalpy_ev": 3.226}
{"bond": "C-C", "radicals_formed": "[CH2]C=C=Cc1ccc(C#N)cc1 + [CH2]O", "bond_dissociation_enthalpy_ev": 3.247}
{"bond": "C-H", "radicals_formed": "N#Cc1ccc(C=C=[C]CCO)cc1 + hydrogen atom, [H]", "bond_dissociation_enthalpy_ev": 3.518}
{"bond": "C-H", "radicals_formed": "N#Cc1ccc([C]=C=CCCO)cc1 + hydrogen atom, [H]", "bond_dissociation_enthalpy_ev": 3.754}
{"bond": "C-H", "radicals_formed": "N#Cc1ccc(C=C=C[CH]CO)cc1 + hydrogen atom, [H]", "bond_dissociation_enthalpy_ev": 3.828}
{"bond": "C-O", "radicals_formed": "[CH2]CC=C=Cc1ccc(C#N)cc1 + hydroxyl radical, [OH]", "bond_dissociation_enthalpy_ev": 4.124}
{"bond": "C-H", "radicals_formed": "N#Cc1ccc(C=C=CC[CH]O)cc1 + hydrogen atom, [H]", "bond_dissociation_enthalpy_ev": 4.138}
{"bond": "C-C", "radicals_formed": "N#Cc1cc[c]cc1 + [CH]=C=CCCO", "bond_dissociation_enthalpy_ev": 4.156}
{"bond": "O-H", "radicals_formed": "N#Cc1ccc(C=C=CCC[O])cc1 + hydrogen atom, [H]", "bond_dissociation_enthalpy_ev": 4.569}
{"bond": "C-H", "radicals_formed": "N#Cc1c[c]c(C=C=CCCO)cc1 + hydrogen atom, [H]", "bond_dissociation_enthalpy_ev": 4.922}
{"bond": "C-H", "radicals_formed": "N#Cc1[c]cc(C=C=CCCO)cc1 + hydrogen atom, [H]", "bond_dissociation_enthalpy_ev": 4.944}
{"bond": "C-C", "radicals_formed": "[C]#N + OCCC=C=Cc1cc[c]cc1", "bond_dissociation_enthalpy_ev": 5.793}

### NC(=O)C=C=CC[SiH3]

{"bond": "C-Si", "radicals_formed": "[CH2]C=C=CC(N)=O + [SiH3]", "bond_dissociation_enthalpy_ev": 3.218}
{"bond": "C-C", "radicals_formed": "[CH]=C=CC(N)=O + [CH2][SiH3]", "bond_dissociation_enthalpy_ev": 3.311}
{"bond": "C-C", "radicals_formed": "N[C]=O + [CH]=C=CC[SiH3]", "bond_dissociation_enthalpy_ev": 3.369}
{"bond": "C-H", "radicals_formed": "NC(=O)C=C=[C]C[SiH3] + hydrogen atom, [H]", "bond_dissociation_enthalpy_ev": 3.678}
{"bond": "C-H", "radicals_formed": "NC(=O)C=C=C[CH][SiH3] + hydrogen atom, [H]", "bond_dissociation_enthalpy_ev": 3.780}
{"bond": "C-H", "radicals_formed": "NC(=O)[C]=C=CC[SiH3] + hydrogen atom, [H]", "bond_dissociation_enthalpy_ev": 3.965}
{"bond": "Si-H", "radicals_formed": "NC(=O)C=C=CC[SiH2] + hydrogen atom, [H]", "bond_dissociation_enthalpy_ev": 3.991}
{"bond": "C-N", "radicals_formed": "amino radical, [NH2] + O=[C]C=C=CC[SiH3]", "bond_dissociation_enthalpy_ev": 4.315}
{"bond": "N-H", "radicals_formed": "[NH]C(=O)C=C=CC[SiH3] + hydrogen atom, [H]", "bond_dissociation_enthalpy_ev": 4.877}

### NC=C=CCc1ccc(N)cc1

{"bond": "C-C", "radicals_formed": "[CH]=C=CN + [CH2]c1ccc(N)cc1", "bond_dissociation_enthalpy_ev": 2.663}
{"bond": "C-N", "radicals_formed": "amino radical, [NH2] + [CH]=C=CCc1ccc(N)cc1", "bond_dissociation_enthalpy_ev": 3.343}
{"bond": "C-H", "radicals_formed": "NC=C=C[CH]c1ccc(N)cc1 + hydrogen atom, [H]", "bond_dissociation_enthalpy_ev": 3.393}
{"bond": "C-H", "radicals_formed": "NC=C=[C]Cc1ccc(N)cc1 + hydrogen atom, [H]", "bond_dissociation_enthalpy_ev": 3.644}
{"bond": "N-H", "radicals_formed": "[NH]C=C=CCc1ccc(N)cc1 + hydrogen atom, [H]", "bond_dissociation_enthalpy_ev": 3.783}
{"bond": "C-H", "radicals_formed": "N[C]=C=CCc1ccc(N)cc1 + hydrogen atom, [H]", "bond_dissociation_enthalpy_ev": 3.895}
{"bond": "N-H", "radicals_formed": "[NH]c1ccc(CC=C=CN)cc1 + hydrogen atom, [H]", "bond_dissociation_enthalpy_ev": 3.896}
{"bond": "C-C", "radicals_formed": "[CH2]C=C=CN + Nc1cc[c]cc1", "bond_dissociation_enthalpy_ev": 3.908}
{"bond": "C-N", "radicals_formed": "NC=C=CCc1cc[c]cc1 + amino radical, [NH2]", "bond_dissociation_enthalpy_ev": 4.504}
{"bond": "C-H", "radicals_formed": "NC=C=CCc1[c]cc(N)cc1 + hydrogen atom, [H]", "bond_dissociation_enthalpy_ev": 4.873}
{"bond": "C-H", "radicals_formed": "NC=C=CCc1c[c]c(N)cc1 + hydrogen atom, [H]", "bond_dissociation_enthalpy_ev": 4.901}

### NCC=C=CC1CO1

{"bond": "C-C", "radicals_formed": "[CH2]N + [CH]=C=CC1CO1", "bond_dissociation_enthalpy_ev": 3.113}
{"bond": "C-N", "radicals_formed": "amino radical, [NH2] + [CH2]C=C=CC1CO1", "bond_dissociation_enthalpy_ev": 3.187}
{"bond": "C-H", "radicals_formed": "N[CH]C=C=CC1CO1 + hydrogen atom, [H]", "bond_dissociation_enthalpy_ev": 3.418}
{"bond": "C-C", "radicals_formed": "[CH]=C=CCN + [CH]1CO1", "bond_dissociation_enthalpy_ev": 3.735}
{"bond": "C-H", "radicals_formed": "NC[C]=C=CC1CO1 + hydrogen atom, [H]", "bond_dissociation_enthalpy_ev": 3.815}
{"bond": "C-H", "radicals_formed": "NCC=C=[C]C1CO1 + hydrogen atom, [H]", "bond_dissociation_enthalpy_ev": 3.954}
{"bond": "C-H", "radicals_formed": "NCC=C=C[C]1CO1 + hydrogen atom, [H]", "bond_dissociation_enthalpy_ev": 4.253}
{"bond": "N-H", "radicals_formed": "[NH]CC=C=CC1CO1 + hydrogen atom, [H]", "bond_dissociation_enthalpy_ev": 4.379}
{"bond": "C-H", "radicals_formed": "NCC=C=CC1[CH]O1 + hydrogen atom, [H]", "bond_dissociation_enthalpy_ev": 4.492}

### NCCC=C=CO

{"bond": "C-C", "radicals_formed": "[CH2]N + [CH2]C=C=CO", "bond_dissociation_enthalpy_ev": 3.000}
{"bond": "C-C", "radicals_formed": "[CH2]CN + [CH]=C=CO", "bond_dissociation_enthalpy_ev": 3.348}
{"bond": "C-O", "radicals_formed": "[CH]=C=CCCN + hydroxyl radical, [OH]", "bond_dissociation_enthalpy_ev": 3.639}
{"bond": "O-H", "radicals_formed": "NCCC=C=C[O] + hydrogen atom, [H]", "bond_dissociation_enthalpy_ev": 3.640}
{"bond": "C-H", "radicals_formed": "NCC[C]=C=CO + hydrogen atom, [H]", "bond_dissociation_enthalpy_ev": 3.676}
{"bond": "C-H", "radicals_formed": "NC[CH]C=C=CO + hydrogen atom, [H]", "bond_dissociation_enthalpy_ev": 3.744}
{"bond": "C-N", "radicals_formed": "amino radical, [NH2] + [CH2]CC=C=CO", "bond_dissociation_enthalpy_ev": 3.744}
{"bond": "C-H", "radicals_formed": "N[CH]CC=C=CO + hydrogen atom, [H]", "bond_dissociation_enthalpy_ev": 3.974}
{"bond": "C-H", "radicals_formed": "NCCC=C=[C]O + hydrogen atom, [H]", "bond_dissociation_enthalpy_ev": 4.188}
{"bond": "N-H", "radicals_formed": "[NH]CCC=C=CO + hydrogen atom, [H]", "bond_dissociation_enthalpy_ev": 4.334}

### Nc1ccc(C=C=CCC(F)(F)F)cc1

{"bond": "C-C", "radicals_formed": "[CH]=C=Cc1ccc(N)cc1 + [CH2]C(F)(F)F", "bond_dissociation_enthalpy_ev": 3.274}
{"bond": "C-H", "radicals_formed": "Nc1ccc(C=C=[C]CC(F)(F)F)cc1 + hydrogen atom, [H]", "bond_dissociation_enthalpy_ev": 3.593}
{"bond": "C-H", "radicals_formed": "Nc1ccc([C]=C=CCC(F)(F)F)cc1 + hydrogen atom, [H]", "bond_dissociation_enthalpy_ev": 3.718}
{"bond": "C-C", "radicals_formed": "[CH2]C=C=Cc1ccc(N)cc1 + F[C](F)F", "bond_dissociation_enthalpy_ev": 3.839}
{"bond": "N-H", "radicals_formed": "[NH]c1ccc(C=C=CCC(F)(F)F)cc1 + hydrogen atom, [H]", "bond_dissociation_enthalpy_ev": 3.867}
{"bond": "C-H", "radicals_formed": "Nc1ccc(C=C=C[CH]C(F)(F)F)cc1 + hydrogen atom, [H]", "bond_dissociation_enthalpy_ev": 3.941}
{"bond": "C-C", "radicals_formed": "Nc1cc[c]cc1 + [CH]=C=CCC(F)(F)F", "bond_dissociation_enthalpy_ev": 4.228}
{"bond": "C-N", "radicals_formed": "amino radical, [NH2] + FC(F)(F)CC=C=Cc1cc[c]cc1", "bond_dissociation_enthalpy_ev": 4.538}
{"bond": "C-H", "radicals_formed": "Nc1c[c]c(C=C=CCC(F)(F)F)cc1 + hydrogen atom, [H]", "bond_dissociation_enthalpy_ev": 4.894}
{"bond": "C-H", "radicals_formed": "Nc1[c]cc(C=C=CCC(F)(F)F)cc1 + hydrogen atom, [H]", "bond_dissociation_enthalpy_ev": 4.909}
{"bond": "C-F", "radicals_formed": "Nc1ccc(C=C=CC[C](F)F)cc1 + fluorine atom, [F]", "bond_dissociation_enthalpy_ev": 5.531}

### Nc1ccc(CC=C=Cc2ccc(F)cc2)cc1

{"bond": "C-C", "radicals_formed": "[CH2]c1ccc(N)cc1 + [CH]=C=Cc1ccc(F)cc1", "bond_dissociation_enthalpy_ev": 2.646}
{"bond": "C-H", "radicals_formed": "Nc1ccc([CH]C=C=Cc2ccc(F)cc2)cc1 + hydrogen atom, [H]", "bond_dissociation_enthalpy_ev": 3.432}
{"bond": "C-H", "radicals_formed": "Nc1ccc(C[C]=C=Cc2ccc(F)cc2)cc1 + hydrogen atom, [H]", "bond_dissociation_enthalpy_ev": 3.572}
{"bond": "C-H", "radicals_formed": "Nc1ccc(CC=C=[C]c2ccc(F)cc2)cc1 + hydrogen atom, [H]", "bond_dissociation_enthalpy_ev": 3.712}
{"bond": "N-H", "radicals_formed": "[NH]c1ccc(CC=C=Cc2ccc(F)cc2)cc1 + hydrogen atom, [H]", "bond_dissociation_enthalpy_ev": 3.913}
{"bond": "C-C", "radicals_formed": "Nc1cc[c]cc1 + [CH2]C=C=Cc1ccc(F)cc1", "bond_dissociation_enthalpy_ev": 3.969}
{"bond": "C-C", "radicals_formed": "[CH]=C=CCc1ccc(N)cc1 + Fc1cc[c]cc1", "bond_dissociation_enthalpy_ev": 4.204}
{"bond": "C-N", "radicals_formed": "amino radical, [NH2] + Fc1ccc(C=C=CCc2cc[c]cc2)cc1", "bond_dissociation_enthalpy_ev": 4.509}
{"bond": "C-H", "radicals_formed": "Nc1c[c]c(CC=C=Cc2ccc(F)cc2)cc1 + hydrogen atom, [H]", "bond_dissociation_enthalpy_ev": 4.866}
{"bond": "C-H", "radicals_formed": "Nc1[c]cc(CC=C=Cc2ccc(F)cc2)cc1 + hydrogen atom, [H]", "bond_dissociation_enthalpy_ev": 4.903}
{"bond": "C-H", "radicals_formed": "Nc1ccc(CC=C=Cc2[c]cc(F)cc2)cc1 + hydrogen atom, [H]", "bond_dissociation_enthalpy_ev": 4.908}
{"bond": "C-H", "radicals_formed": "Nc1ccc(CC=C=Cc2c[c]c(F)cc2)cc1 + hydrogen atom, [H]", "bond_dissociation_enthalpy_ev": 4.974}
{"bond": "C-F", "radicals_formed": "Nc1ccc(CC=C=Cc2cc[c]cc2)cc1 + fluorine atom, [F]", "bond_dissociation_enthalpy_ev": 5.492}

### O=C(O)CC=C=CC[N+](=O)[O-]

{"bond": "C-N", "radicals_formed": "[CH2]C=C=CCC(=O)O + O=[N+][O-]", "bond_dissociation_enthalpy_ev": 2.068}
{"bond": "C-C", "radicals_formed": "[CH2]C(=O)O + [CH]=C=CC[N+](=O)[O-]", "bond_dissociation_enthalpy_ev": 3.278}
{"bond": "C-C", "radicals_formed": "[CH]=C=CCC(=O)O + [CH2][N+](=O)[O-]", "bond_dissociation_enthalpy_ev": 3.402}
{"bond": "C-C", "radicals_formed": "O=[C]O + [CH2]C=C=CC[N+](=O)[O-]", "bond_dissociation_enthalpy_ev": 3.444}
{"bond": "C-H", "radicals_formed": "O=C(O)[CH]C=C=CC[N+](=O)[O-] + hydrogen atom, [H]", "bond_dissociation_enthalpy_ev": 3.611}
{"bond": "C-H", "radicals_formed": "O=C(O)CC=C=C[CH][N+](=O)[O-] + hydrogen atom, [H]", "bond_dissociation_enthalpy_ev": 3.692}
{"bond": "C-H", "radicals_formed": "O=C(O)C[C]=C=CC[N+](=O)[O-] + hydrogen atom, [H]", "bond_dissociation_enthalpy_ev": 3.895}
{"bond": "C-H", "radicals_formed": "O=C(O)CC=C=[C]C[N+](=O)[O-] + hydrogen atom, [H]", "bond_dissociation_enthalpy_ev": 3.940}
{"bond": "C-O", "radicals_formed": "O=[C]CC=C=CC[N+](=O)[O-] + hydroxyl radical, [OH]", "bond_dissociation_enthalpy_ev": 4.743}
{"bond": "O-H", "radicals_formed": "[O]C(=O)CC=C=CC[N+](=O)[O-] + hydrogen atom, [H]", "bond_dissociation_enthalpy_ev": 4.788}